## Conformers, computed (gas phase, atoms numbered as in the SMILES, hydrogens last, machine-learned potential, ±0.4 kJ/mol)

### C/N=C(/F)Cc1ccc(N)cc1

conformer: shape | ΔE (kJ/mol)
- 1: N2-C3-C5-C6 -95°; C3-C5-C6-C7 109°; C8-C9-N10-H20 -156° | 0.00
- 2: N2-C3-C5-C6 72°; C3-C5-C6-C7 -132°; C8-C9-N10-H20 156° | 0.94
- 3: N2-C3-C5-C6 85°; C3-C5-C6-C7 58°; C8-C9-N10-H20 -157° | 1.31

### C/N=C(\F)Cc1ccc(N)cc1

- 1: N2-C3-C5-C6 -110°; C3-C5-C6-C7 76°; C8-C9-N10-H20 -27° | 0.00
- 2: N2-C3-C5-C6 -110°; C3-C5-C6-C7 -90°; C8-C9-N10-H20 -156° | 0.34
- 3: N2-C3-C5-C6 -111°; C3-C5-C6-C7 -93°; C8-C9-N10-H20 27° | 1.04